Computed electron affinities of radicals (gas phase, 298.15 K, ±0.5 kcal/mol)

| radical | anion | electron affinity (kcal/mol) |
| --- | --- | --- |
| CN(C)[C]1CC(C2CC2)CCC1=O | CN(C)[C-]1CC(C2CC2)CCC1=O | 29.9 |
| CN(C)C1CC(C2CC2)C[CH]C1=O | CN(C)C1CC(C2CC2)C[CH-]C1=O | 41.8 |
| COCC=CC1CC1[CH]C(C)=O | COCC=CC1CC1[CH-]C(C)=O | 41.8 |
| [CH2]C(=O)CC1CC1C=CCOC | [CH2-]C(=O)CC1CC1C=CCOC | 48.1 |
| [O]B(O)c1cccc([SiH3])c1 | [O-]B(O)c1cccc([SiH3])c1 | 79.4 |